Electron affinities of radicals (calculated, isolated molecules, 298.15 K, ±0.5 kcal/mol)

radical,anion,electron affinity (kcal/mol)
[C]#CN1CCC(S)CC1=O,[C-]#CN1CCC(S)CC1=O,66.6
C#CN1CCC([S])CC1=O,C#CN1CCC([S-])CC1=O,61.9
C#CN1CCC(S)[CH]C1=O,C#CN1CCC(S)[CH-]C1=O,50.7
O=C([CH]C(F)(F)F)NC[N+](=O)[O-],O=C([CH-]C(F)(F)F)NC[N+](=O)[O-],71.2
O=C(CC(F)(F)F)[N]C[N+](=O)[O-],O=C(CC(F)(F)F)[N-]C[N+](=O)[O-],91.3
COC(=O)[C](N)C(=O)NCS,COC(=O)[C-](N)C(=O)NCS,43.3
COC(=O)C([NH])C(=O)NCS,COC(=O)C([NH-])C(=O)NCS,47.2
COC(=O)C(N)C(=O)[N]CS,COC(=O)C(N)C(=O)[N-]CS,78.8
COC(=O)C(N)C(=O)NC[S],COC(=O)C(N)C(=O)NC[S-],57.9
N[N]C1CCCCCC1,N[N-]C1CCCCCC1,4.1
[CH2]S(=O)(=O)c1cc(CC)[nH]n1,[CH2-]S(=O)(=O)c1cc(CC)[nH]n1,50.1
CCC1=CC(S(C)(=O)=O)=N[N]1,CCc1cc(S(C)(=O)=O)n[n-]1,85.9